## Bonds broken and formed, calculated (gas phase, 298.15 K, bond dissociation enthalpies in kcal/mol, ±0.5 kcal/mol)

COC(=O)c1cc(Br)[nH]n1 + O → COC(=O)O + Brc1ccn[nH]1
Broken: C-C in COC(=O)c1cc(Br)[nH]n1 110.2, O-H in O 118.6
Formed: C-O in COC(=O)O 111.9, C-H in Brc1ccn[nH]1 117.2
ΔH = 228.8 - 229.1 = -0.3 kcal/mol